Enthalpies of isomers of C9H11F, calculated (isolated molecules, 298.15 K, machine-learned potential, ±0.02 eV):

| isomer | ΔH relative to the lowest isomer listed (eV) |
| --- | --- |
| Cc1ccc([C@H](C)F)cc1 | 0.000 |
| CC(C)c1ccccc1F | 0.100 |
| CCCc1ccc(F)cc1 | 0.132 |
| FCC1=C[C@H]2C=CC[C@@H]1C2 | 1.359 |
| F[C@@H]1C=C[C@@H](C2CC2)C=C1 | 2.001 |